Geometry of CC(=O)CC[SiH2]Cl, C4H9ClOSi, calculated (isolated molecules, Å, at the energy minimum)

Rotational constants (GHz): 5.770, 0.760, 0.694

16
CC(=O)CC[SiH2]Cl C4H9ClOSi
C 1.72 -1.20 1.43
C 0.81 -0.29 0.66
O 0.94 0.92 0.67
C -0.30 -0.91 -0.16
C -1.38 0.11 -0.50
Si -0.72 1.78 -1.05
Cl -2.14 2.46 -2.42
H 2.07 -2.01 0.79
H 2.56 -0.64 1.82
H 1.16 -1.65 2.25
H -0.70 -1.79 0.37
H 0.18 -1.30 -1.06
H -2.01 -0.28 -1.30
H -2.02 0.28 0.36
H 0.52 1.69 -1.83
H -0.71 2.83 -0.03